Geometry (computed, gas phase, Å, at the energy minimum):

27
C12H12O3
O 2.157 -0.003 2.648
H 2.452 -1.241 0.957
C -1.057 2.525 -2.230
C -1.952 2.021 -1.290
H 3.119 1.168 1.156
H 0.595 -1.689 -0.707
C -0.173 -1.132 -0.158
H 1.294 0.090 -2.073
O -1.209 -2.730 1.222
H -2.867 2.554 -1.075
C 0.113 1.828 -2.509
H -0.306 -0.150 1.752
H -1.274 3.449 -2.744
C 0.384 0.633 -1.849
C -1.678 0.828 -0.634
H -0.252 -2.229 2.963
C 0.303 -0.926 1.283
C 1.744 -0.540 1.392
O -2.237 -2.326 -0.724
H -2.388 0.435 0.082
H 1.374 1.622 1.517
H 0.772 -3.002 1.734
H 0.811 2.209 -3.240
C -0.506 0.124 -0.907
C -0.028 -2.278 1.903
C -1.335 -2.102 0.025
C 2.143 0.860 1.505

Structure: O=C1OC[C@@H]([C@H]2CO2)[C@@H]1c1ccccc1

25
C9H13ClO2
H 1.348 1.439 1.334
C -0.014 2.981 0.587
C 0.717 -1.478 -0.076
C 1.057 -1.226 -1.534
C 0.940 1.783 0.382
H -0.093 3.581 -0.319
H 1.752 1.886 -0.335
H -0.321 -0.521 1.531
H -1.351 1.680 1.734
H 0.187 -1.345 -2.178
C -0.351 -0.502 0.435
H 0.304 -3.579 -0.577
H 1.631 -1.436 0.514
H 0.175 3.638 1.432
Cl 2.288 -2.387 -2.107
C -0.290 0.937 -0.021
H -0.457 1.004 -1.098
O -1.398 -2.523 -0.144
H -2.132 2.222 0.240
H 1.477 -0.236 -1.678
C -0.011 -2.806 0.116
H 0.086 -3.170 1.139
C -1.641 -1.201 0.040
C -1.180 1.975 0.698
O -2.724 -0.718 -0.114

Structure: O=C1OC[C@@H](CCl)[C@H]1C1CCC1

20
C7H9ClO3
C 0.781 -1.093 -0.960
O 2.462 -0.548 1.396
H -1.397 0.471 2.671
C 1.347 -0.130 1.292
O 0.335 -0.830 -2.293
Cl -3.474 0.943 0.371
C 0.522 0.007 0.021
C -1.844 0.830 -0.355
H 2.218 -1.806 -2.463
H -1.281 -0.928 0.721
O 0.619 0.301 2.348
H -0.655 1.841 1.819
C -0.904 0.085 0.560
C 1.744 -0.932 -2.040
H 0.565 -2.096 -0.608
H -1.948 0.326 -1.311
H 2.291 -0.002 -2.121
H 0.798 0.961 -0.439
H -1.502 1.849 -0.522
C -0.675 0.753 1.913

Structure: O=C1OC[C@@H](CCl)[C@@H]1[C@@H]1CO1

20
C7H9ClO3
C 0.874 -0.689 -0.855
C 0.527 0.675 -0.314
O -0.237 -1.567 -1.077
H 0.040 -0.467 -2.883
O -1.744 1.304 -0.434
C -1.579 0.582 0.793
H 0.148 1.569 1.603
H 1.715 -1.162 -0.359
C 0.546 -1.139 -2.205
H 1.149 -1.919 -2.649
O -0.498 1.808 -2.218
C -0.584 1.329 -1.126
Cl 2.080 -0.394 2.397
C 0.345 -0.517 1.983
H -0.198 -0.503 2.924
H 1.413 1.304 -0.366
H 0.197 -1.478 1.499
H -1.926 -0.440 0.642
H -2.186 1.075 1.548
C -0.080 0.630 1.096

Structure: O=C1OC[C@@H](CCl)[C@H]1[C@@H]1CO1

15
C5H6Cl2O2
O 2.036 -0.263 -0.111
C -0.071 -1.039 0.565
H -0.015 0.968 1.196
Cl -2.826 0.697 0.745
H -1.403 1.995 -0.591
C 1.055 0.645 -0.632
C -0.176 0.443 0.250
H 1.469 1.647 -0.573
Cl -0.707 -2.066 -0.752
H 0.853 0.388 -1.672
H -0.548 -1.357 1.483
H -1.691 0.384 -1.282
C -1.459 0.931 -0.374
O 2.044 -2.120 1.148
C 1.440 -1.252 0.600

Structure: O=C1OC[C@@H](CCl)[C@H]1Cl

26
C11H11ClO3
C -0.683 -0.823 -1.746
H 1.865 0.669 1.972
C -1.603 -1.539 -2.510
Cl -1.196 2.727 1.852
C -0.366 -1.279 -0.473
H 2.729 2.894 1.664
H -0.669 -2.773 1.022
C 1.927 2.582 1.001
H -2.293 -4.052 -0.353
H -1.846 -1.188 -3.503
C 1.889 1.085 -0.738
C -1.847 -3.150 -0.746
C 1.164 1.362 1.498
H -2.895 -3.248 -2.621
O 2.527 2.172 -0.243
H 0.440 2.086 3.400
H 1.261 3.423 0.810
C 0.056 1.625 2.494
O 2.221 0.537 -1.745
H -0.191 0.043 -2.162
H -0.175 1.214 -0.188
C -0.940 -2.443 0.029
O 0.527 -0.649 0.363
H -0.447 0.697 2.749
C 0.730 0.727 0.192
C -2.188 -2.698 -2.019

Structure: O=C1OC[C@@H](CCl)[C@@H]1Oc1ccccc1